Conformers (calculated, isolated molecules, atoms numbered as in the SMILES, hydrogens last, ±0.1 kcal/mol)

C[C@@H](OCS(C)(=O)=O)O[C@H]1CN(C)CN1C(=O)n1cnnn1

conformer,shape,energy above the lowest (kcal/mol)
1,C1-C2-O3-C4 -101°; C2-O3-C4-S5 -115°; O3-C4-S5-C6 -59°; C1-C2-O9-C10 159°; C2-O9-C10-C11 129°,0.00
2,C1-C2-O3-C4 -93°; C2-O3-C4-S5 -96°; O3-C4-S5-C6 177°; C1-C2-O9-C10 163°; C2-O9-C10-C11 98°,0.90
3,C1-C2-O3-C4 -174°; C2-O3-C4-S5 -149°; O3-C4-S5-C6 167°; C1-C2-O9-C10 -73°; C2-O9-C10-C11 84°,2.81
4,C1-C2-O3-C4 -80°; C2-O3-C4-S5 118°; O3-C4-S5-C6 178°; C1-C2-O9-C10 177°; C2-O9-C10-C11 98°,4.60

O=C[C@@H]1CCN[C@@H]1[N+](=O)[O-]

conformer,shape,energy above the lowest (kcal/mol)
1,O1-C2-C3-C4 -7°; N6-C7-N8-O9 -2°,0.00
2,O1-C2-C3-C4 171°; N6-C7-N8-O9 83°,1.08
3,O1-C2-C3-C4 -115°; N6-C7-N8-O9 150°,2.28
4,O1-C2-C3-C4 -25°; N6-C7-N8-O9 108°,4.79

NC(=O)N1CCN(C(=O)O)CC1

conformer,shape,energy above the lowest (kcal/mol)
1,H13-N1-C2-O3 -14°; N1-C2-N4-C5 27°; C6-N7-C8-O9 9°; N7-C8-O10-H19 -178°,0.00
2,H13-N1-C2-O3 -145°; N1-C2-N4-C5 28°; C6-N7-C8-O9 175°; N7-C8-O10-H19 -179°,0.19
3,H13-N1-C2-O3 14°; N1-C2-N4-C5 -25°; C6-N7-C8-O9 -8°; N7-C8-O10-H19 179°,0.23
4,H13-N1-C2-O3 151°; N1-C2-N4-C5 -180°; C6-N7-C8-O9 -177°; N7-C8-O10-H19 179°,2.30
5,H13-N1-C2-O3 15°; N1-C2-N4-C5 -172°; C6-N7-C8-O9 0°; N7-C8-O10-H19 -180°,2.97

COc1coc(C(C)C)n1

conformer,shape,energy above the lowest (kcal/mol)
1,C1-O2-C3-C4 180°; O5-C6-C7-C8 62°,0.00
2,C1-O2-C3-C4 -1°; O5-C6-C7-C8 62°,0.07
3,C1-O2-C3-C4 -179°; O5-C6-C7-C8 -119°,0.14